Calculated conformers (gas phase, atoms numbered as in the SMILES, hydrogens last, from a machine-learned potential, ±0.4 kJ/mol):

**COC[C@@H]1COC(=O)[C@@H]1c1ccccc1**

conformer: shape | energy above the lowest (kJ/mol)
1: C1-O2-C3-C4 180°; O2-C3-C4-C5 -64°; C7-C9-C10-C11 160° | 0.00
2: C1-O2-C3-C4 170°; O2-C3-C4-C5 54°; C7-C9-C10-C11 -25° | 0.26
3: C1-O2-C3-C4 -174°; O2-C3-C4-C5 -177°; C7-C9-C10-C11 -30° | 0.36
4: C1-O2-C3-C4 177°; O2-C3-C4-C5 -62°; C7-C9-C10-C11 -33° | 2.10

**COC[C@@H]1COC(=O)[C@H]1c1ccccc1**

1: C1-O2-C3-C4 178°; O2-C3-C4-C5 61°; C7-C9-C10-C11 -142° | 0.00
2: C1-O2-C3-C4 -179°; O2-C3-C4-C5 -62°; C7-C9-C10-C11 -139° | 2.51
3: C1-O2-C3-C4 -178°; O2-C3-C4-C5 -60°; C7-C9-C10-C11 -134° | 2.58
4: C1-O2-C3-C4 -178°; O2-C3-C4-C5 176°; C7-C9-C10-C11 13° | 5.02
5: C1-O2-C3-C4 180°; O2-C3-C4-C5 -64°; C7-C9-C10-C11 15° | 5.36

**C#CC[C@@H](C=C)C[C@H](C=C)CC(=O)O**

1: C2-C3-C4-C5 172°; C3-C4-C5-C6 11°; C3-C4-C7-C8 174°; C4-C7-C8-C9 -58°; C7-C8-C9-C10 131° | 0.00
2: C2-C3-C4-C5 64°; C3-C4-C5-C6 -118°; C3-C4-C7-C8 67°; C4-C7-C8-C9 -180°; C7-C8-C9-C10 117° | 5.27
3: C2-C3-C4-C5 173°; C3-C4-C5-C6 6°; C3-C4-C7-C8 166°; C4-C7-C8-C9 -70°; C7-C8-C9-C10 -13° | 5.94
4: C2-C3-C4-C5 -66°; C3-C4-C5-C6 -118°; C3-C4-C7-C8 69°; C4-C7-C8-C9 -74°; C7-C8-C9-C10 134° | 6.31
5: C2-C3-C4-C5 -69°; C3-C4-C5-C6 114°; C3-C4-C7-C8 163°; C4-C7-C8-C9 -70°; C7-C8-C9-C10 -14° | 7.91

**O=CC1CCOCC1**

1: O1-C2-C3-C4 -125°; C2 on C3 equatorial | 0.00
2: O1-C2-C3-C4 -130°; C2 on C3 axial | 1.87
3: O1-C2-C3-C4 118°; C2 on C3 axial | 13.04
4: O1-C2-C3-C4 7° | 21.98
5: O1-C2-C3-C4 -126° | 25.59

**CC[C@@H](N)C(=O)O**

1: C1-C2-C3-N4 65°; C2-C3-N4-H14 -173°; C2-C3-C5-O6 -102°; C3-C5-O7-H16 -177° | 0.00
2: C1-C2-C3-N4 -63°; C2-C3-N4-H14 -171°; C2-C3-C5-O6 -111°; C3-C5-O7-H16 -179° | 0.30
3: C1-C2-C3-N4 -61°; C2-C3-N4-H14 32°; C2-C3-C5-O6 39°; C3-C5-O7-H16 2°; hydrogen bond O7-H···N4 1.90 Å | 0.61
4: C1-C2-C3-N4 65°; C2-C3-N4-H14 -88°; C2-C3-C5-O6 40°; C3-C5-O7-H16 3°; hydrogen bond O7-H···N4 1.90 Å | 0.70
5: C1-C2-C3-N4 70°; C2-C3-N4-H14 -27°; C2-C3-C5-O6 71°; C3-C5-O7-H16 -3°; hydrogen bond O7-H···N4 1.91 Å | 1.17

**SCCCc1ccccc1**

1: H11-S1-C2-C3 -63°; S1-C2-C3-C4 -62°; C2-C3-C4-C5 -60°; C3-C4-C5-C6 -76° | 0.00
2: H11-S1-C2-C3 77°; S1-C2-C3-C4 -66°; C2-C3-C4-C5 -59°; C3-C4-C5-C6 112° | 1.44
3: H11-S1-C2-C3 61°; S1-C2-C3-C4 179°; C2-C3-C4-C5 -61°; C3-C4-C5-C6 -71° | 2.59
4: H11-S1-C2-C3 64°; S1-C2-C3-C4 177°; C2-C3-C4-C5 63°; C3-C4-C5-C6 -106° | 2.90
5: H11-S1-C2-C3 -65°; S1-C2-C3-C4 -65°; C2-C3-C4-C5 -178°; C3-C4-C5-C6 90° | 3.53